Interaction energies (calculated, gas phase, molecules kept rigid in the shapes that they have in contact, zero with the same shapes far apart, from a machine-learned potential, ±0.004 eV)

**SC1CC1 and C#N, S···H**

distance (Å): interaction energy (eV)
- 2.21: -0.086
- 2.41: -0.152
- 2.61: -0.167
- 2.81: -0.158
- 3.01: -0.140
- 3.31: -0.111
- 3.61: -0.086
- 4.11: -0.055
- 4.61: -0.037
- 5.61: -0.017
- 6.61: -0.009
- 8.61: -0.004

**c1ccoc1 and Oc1ccccc1, O···H**

- 1.54: -0.052
- 1.74: -0.192
- 1.94: -0.221
- 2.14: -0.206
- 2.34: -0.177
- 2.64: -0.132
- 2.94: -0.097
- 3.44: -0.058
- 3.94: -0.036
- 4.94: -0.016
- 5.94: -0.008
- 7.94: -0.003

**CS[C@@H]1CC1=O and CC(N)=O, C···C**

- 2.97: -0.151
- 3.17: -0.252
- 3.37: -0.275
- 3.57: -0.261
- 3.77: -0.233
- 4.07: -0.185
- 4.37: -0.144
- 4.87: -0.095
- 5.37: -0.064
- 6.37: -0.033
- 7.37: -0.019
- 9.37: -0.008

**FC(F)F and C1=CCC=C1, C···C**

- 3.19: -0.081
- 3.39: -0.145
- 3.59: -0.160
- 3.79: -0.152
- 3.99: -0.134
- 4.29: -0.106
- 4.59: -0.081
- 5.09: -0.051
- 5.59: -0.033
- 6.59: -0.015
- 7.59: -0.008
- 9.59: -0.003

**O=C=CC(=O)O and CC(=O)O, H···O**

- 1.25: -0.102
- 1.45: -0.750
- 1.65: -0.880
- 1.85: -0.815
- 2.05: -0.691
- 2.35: -0.504
- 2.65: -0.357
- 3.15: -0.203
- 3.65: -0.121
- 4.65: -0.050
- 5.65: -0.024
- 7.65: -0.009

**NC(=O)N[SiH3] and c1ccoc1, H···O**

- 1.80: -0.111
- 2.00: -0.233
- 2.20: -0.260
- 2.40: -0.246
- 2.60: -0.217
- 2.90: -0.169
- 3.20: -0.129
- 3.70: -0.082
- 4.20: -0.053
- 5.20: -0.025
- 6.20: -0.014
- 8.20: -0.006